Calculated deprotonation enthalpies (isolated molecules, 298.15 K, ±0.5 kcal/mol):

O=C(OCBr)C(O)C1CC1

ion formed: atom; deprotonation enthalpy (kcal/mol)
O=C(OCBr)[C-](O)C1CC1: C; 354.8
O=C(OCBr)C([O-])C1CC1: O; 360.4

CC(=O)OCC(N)CC(=O)O

CC(=O)OCC(N)CC(=O)[O-]: O; 338.7
[CH2-]C(=O)OCC(N)CC(=O)O: C; 353.8
CC(=O)OCC(N)[CH-]C(=O)O: C; 360.4

N#CCNC(=O)c1cccc(CN)c1

N#CC[N-]C(=O)c1cccc(CN)c1: N; 336.7
N#C[CH-]NC(=O)c1cccc(CN)c1: C; 354.6
N#CCNC(=O)c1cccc(C[NH-])c1: N; 379.6

N#CCC(=O)C=CC(O)c1ccc(N)cc1

N#C[CH-]C(=O)C=CC(O)c1ccc(N)cc1: C; 326.1
N#CCC(=O)C=CC([O-])c1ccc(N)cc1: O; 351.2
N#CCC(=O)C=CC(O)c1ccc([NH-])cc1: N; 352.0

C#CC(C)(C)CBr

[C-]#CC(C)(C)CBr: C; 370.8

C=CCC=CC(=O)CC(=O)O

C=CCC=CC(=O)[CH-]C(=O)O: C; 327.7
C=CCC=CC(=O)CC(=O)[O-]: O; 334.9

CC(C)c1ccc(CN)o1

CC(C)c1ccc(C[NH-])o1: N; 392.1

Sc1ccc2c(S)c[nH]c2c1

Sc1ccc2c(S)c[n-]c2c1: N; 337.4
[S-]c1ccc2c(S)c[nH]c2c1: S; 338.1
[S-]c1c[nH]c2cc(S)ccc12: S; 340.0

Nc1nc([N+](=O)[O-])c[nH]1

Nc1nc([N+](=O)[O-])c[n-]1: N; 327.1
[NH-]c1nc([N+](=O)[O-])c[nH]1: N; 345.1